Bond dissociation enthalpy by substituent (calculated, gas phase, 298.15 K, from a machine-learned potential, ±0.5 kcal/mol)

| substituent | molecule | product | bond dissociation enthalpy (kcal/mol) |
| --- | --- | --- | --- |
| dihydroxyboryl | N#CNC(=O)NB(O)O | N#CN[C]=O + [NH]B(O)O | 117.2 |
| fluoromethyl | N#CNC(=O)NCF | N#CN[C]=O + [NH]CF | 100.3 |
| acetamido | CC(=O)NNC(=O)NC#N | CC(=O)N[NH] + N#CN[C]=O | 78.8 |
| mercapto | N#CNC(=O)NS | N#CN[C]=O + [NH]S | 81.6 |
| difluoromethyl | N#CNC(=O)NC(F)F | N#CN[C]=O + [NH]C(F)F | 102.2 |

| substituent | molecule | product | bond dissociation enthalpy (kcal/mol) |
| --- | --- | --- | --- |
| acetoxy | C=Cc1cnccc1OC(C)=O | C=Cc1cnc[c]c1OC(C)=O + [H] | 113.9 |
| cyclopropyl | C=Cc1cnccc1C1CC1 | C=Cc1cnc[c]c1C1CC1 + [H] | 112.4 |
| acetyl | C=Cc1cnccc1C(C)=O | C=Cc1cnc[c]c1C(C)=O + [H] | 111.8 |
| formyl | C=Cc1cnccc1C=O | C=Cc1cnc[c]c1C=O + [H] | 113.6 |
| H | C=Cc1cccnc1 | C=Cc1c[c]cnc1 + [H] | 113.0 |

| substituent | molecule | product | bond dissociation enthalpy (kcal/mol) |
| --- | --- | --- | --- |
| methoxycarbonyl | COC(=O)c1cccc(C(C)C)n1 | COC(=O)c1[c]ccc(C(C)C)n1 + [H] | 115.0 |
| fluoro | CC(C)c1cccc(F)n1 | CC(C)c1cc[c]c(F)n1 + [H] | 115.3 |
| methoxy | COc1cccc(C(C)C)n1 | COc1[c]ccc(C(C)C)n1 + [H] | 114.9 |
| tert-butyl | CC(C)c1cccc(C(C)(C)C)n1 | CC(C)c1cc[c]c(C(C)(C)C)n1 + [H] | 112.0 |
| acetyl | CC(=O)c1cccc(C(C)C)n1 | CC(=O)c1[c]ccc(C(C)C)n1 + [H] | 115.3 |